Calculated conformers (gas phase, atoms numbered as in the SMILES, hydrogens last, ±0.004 eV):

NS(=O)(=O)[C@@H]1COCN[C@H]1[C@@H](O)c1cnncn1

conformer	shape	ΔE (eV)
1	H19-N1-S2-O3 131°; N1-S2-C5-C6 -57°; N9-C10-C11-O12 -48°; C10-C11-O12-H29 33°; C10-C11-C13-C14 140°; S2 on C5 equatorial; C11 on C10 equatorial; hydrogen bond N9-H···N18 2.22 Å; hydrogen bond O12-H···N9 2.10 Å	0.000
2	H19-N1-S2-O3 132°; N1-S2-C5-C6 68°; N9-C10-C11-O12 -48°; C10-C11-O12-H29 34°; C10-C11-C13-C14 141°; S2 on C5 equatorial; C11 on C10 equatorial; hydrogen bond N9-H···N18 2.21 Å; hydrogen bond O12-H···N9 2.10 Å	0.027
3	H19-N1-S2-O3 129°; N1-S2-C5-C6 -47°; N9-C10-C11-O12 69°; C10-C11-O12-H29 139°; C10-C11-C13-C14 47°; S2 on C5 equatorial; C11 on C10 equatorial; hydrogen bond O12-H···N18 1.97 Å	0.081
4	H19-N1-S2-O3 160°; N1-S2-C5-C6 -150°; N9-C10-C11-O12 -178°; C10-C11-O12-H29 65°; C10-C11-C13-C14 104°; S2 on C5 equatorial; C11 on C10 equatorial; hydrogen bond N1-H···O12 2.07 Å	0.093
5	H19-N1-S2-O3 139°; N1-S2-C5-C6 -155°; N9-C10-C11-O12 86°; C10-C11-O12-H29 73°; C10-C11-C13-C14 70°; S2 on C5 equatorial; C11 on C10 equatorial; hydrogen bond N1-H···N18 2.07 Å	0.110

NS(=O)(=O)[C@@H]1COCN[C@H]1[C@H](O)c1cnncn1

conformer	shape	ΔE (eV)
1	H19-N1-S2-O3 -3°; N1-S2-C5-C6 -50°; N9-C10-C11-O12 71°; C10-C11-O12-H29 88°; C10-C11-C13-C14 118°; S2 on C5 equatorial; C11 on C10 equatorial; hydrogen bond O12-H···O3 2.14 Å	0.000
2	H19-N1-S2-O3 -5°; N1-S2-C5-C6 75°; N9-C10-C11-O12 70°; C10-C11-O12-H29 87°; C10-C11-C13-C14 115°; S2 on C5 equatorial; C11 on C10 equatorial; hydrogen bond O12-H···O4 2.22 Å	0.005
3	H19-N1-S2-O3 5°; N1-S2-C5-C6 -54°; N9-C10-C11-O12 60°; C10-C11-O12-H29 -126°; C10-C11-C13-C14 -60°; S2 on C5 equatorial; C11 on C10 equatorial; hydrogen bond O12-H···N18 1.99 Å	0.006
4	H19-N1-S2-O3 -22°; N1-S2-C5-C6 -157°; N9-C10-C11-O12 62°; C10-C11-O12-H29 -125°; C10-C11-C13-C14 -60°; S2 on C5 equatorial; C11 on C10 equatorial; hydrogen bond O12-H···N18 1.98 Å	0.031
5	H19-N1-S2-O3 19°; N1-S2-C5-C6 -157°; N9-C10-C11-O12 -162°; C10-C11-O12-H29 24°; C10-C11-C13-C14 146°; S2 on C5 equatorial; C11 on C10 equatorial; hydrogen bond N1-H···O12 2.22 Å; hydrogen bond N9-H···N18 2.22 Å; hydrogen bond O12-H···O4 2.14 Å	0.073